Bond lengths and angles, calculated (gas phase, atoms numbered as in the SMILES, hydrogens last)

CP(C)/C(O)=C\C(=O)CB(O)O:

bond,length (Å)
C1-P2,1.838
P2-C3,1.838
P2-C4,1.840
C4-O5,1.354
C4=C6,1.356
C6-C7,1.452
C7=O8,1.233
C7-C9,1.505
C9-B10,1.588
B10-O11,1.353
B10-O12,1.362
C1-H13,1.090
C1-H14,1.088
C1-H15,1.088
C3-H16,1.090
C3-H17,1.085
C3-H18,1.089
O5-H19,0.964
C6-H20,1.085
C9-H21,1.088
C9-H22,1.096
O11-H23,0.970
O12-H24,0.960

angle,value (degrees)
C1-P2-C3,98.7
C1-P2-C4,99.0
C3-P2-C4,100.1
P2-C4-O5,113.9
P2-C4-C6,125.5
O5-C4-C6,120.5
C4-C6-C7,123.2
C6-C7-O8,121.8
C6-C7-C9,118.1
O8-C7-C9,120.1
C7-C9-B10,113.0
C9-B10-O11,122.0
C9-B10-O12,117.8
O11-B10-O12,120.2

CP(C)/C(O)=C\C(=O)CBr:

bond,length (Å)
C1-P2,1.849
P2-C3,1.838
P2-C4,1.846
C4-O5,1.354
C4=C6,1.353
C6-C7,1.449
C7=O8,1.223
C7-C9,1.514
C9-Br10,1.944
C1-H11,1.093
C1-H12,1.090
C1-H13,1.091
C3-H14,1.090
C3-H15,1.089
C3-H16,1.085
O5-H17,0.960
C6-H18,1.082
C9-H19,1.086
C9-H20,1.083

angle,value (degrees)
C1-P2-C3,97.8
C1-P2-C4,98.9
C3-P2-C4,100.5
P2-C4-O5,119.6
P2-C4-C6,123.9
O5-C4-C6,116.3
C4-C6-C7,121.9
C6-C7-O8,123.8
C6-C7-C9,117.1
O8-C7-C9,119.1
C7-C9-Br10,109.9

CP(C)/C(O)=C/C(=O)CC(=O)O:

bond,length (Å)
C1-P2,1.833
P2-C3,1.835
P2-C4,1.827
C4-O5,1.325
C4=C6,1.371
C6-C7,1.429
C7=O8,1.251
C7-C9,1.509
C9-C10,1.526
C10=O11,1.199
C10-O12,1.334
C1-H13,1.089
C1-H14,1.090
C1-H15,1.088
C3-H16,1.087
C3-H17,1.089
C3-H18,1.089
O5-H19,0.991
C6-H20,1.077
C9-H21,1.085
C9-H22,1.094
O12-H23,0.977

angle,value (degrees)
C1-P2-C3,100.7
C1-P2-C4,100.5
C3-P2-C4,98.1
P2-C4-O5,113.0
P2-C4-C6,124.8
O5-C4-C6,122.1
C4-C6-C7,120.9
C6-C7-O8,122.1
C6-C7-C9,118.8
O8-C7-C9,119.1
C7-C9-C10,116.0
C9-C10-O11,121.4
C9-C10-O12,116.3
O11-C10-O12,122.3

CP(C)/C(O)=C/C(=O)CCCO:

bond,length (Å)
C1-P2,1.838
P2-C3,1.837
P2-C4,1.842
C4-O5,1.330
C4=C6,1.363
C6-C7,1.445
C7=O8,1.245
C7-C9,1.502
C9-C10,1.537
C10-C11,1.524
C11-O12,1.414
C1-H13,1.090
C1-H14,1.089
C1-H15,1.089
C3-H16,1.089
C3-H17,1.090
C3-H18,1.089
O5-H19,0.992
C6-H20,1.079
C9-H21,1.089
C9-H22,1.089
C10-H23,1.090
C10-H24,1.093
C11-H25,1.094
C11-H26,1.089
O12-H27,0.963

angle,value (degrees)
C1-P2-C3,99.0
C1-P2-C4,97.8
C3-P2-C4,98.1
P2-C4-O5,116.9
P2-C4-C6,120.7
O5-C4-C6,122.3
C4-C6-C7,121.2
C6-C7-O8,121.3
C6-C7-C9,119.4
O8-C7-C9,119.2
C7-C9-C10,111.0
C9-C10-C11,112.9
C10-C11-O12,112.6